**Isomers, calculated (gas phase, 298.15 K)**

C9H14ClNO2 (±2 kJ/mol)

isomer: relative enthalpy (kJ/mol)
O=C[C@@H]1C[C@@H]2CCC[C@]2(Cl)NCO1: 0.0
C=C[C@@H](NC(C)=O)OC/C=C/CCl: 62.4
O=[N+]([O-])[C@@H]1CC[C@@H](C2CC2)C[C@H]1Cl: 242.4

C11H23N3O (±1 kJ/mol)

CCO[C@@]12C[C@H](CN)CN[C@H]1CCCN2: 0.0
CCO[C@@]12C[C@@H](CN)CN[C@@H]1CCCN2: 8.9
CCO[C@@]12C[C@@H](CN)CN[C@H]1CCCN2: 12.8
CCO[C@@]12C[C@H](CN)CN[C@@H]1CCCN2: 16.9

C13H20 (±1 kJ/mol)

C1=C[C@@H](C2CCC2)[C@H](C2CC2)CC1: 0.0
C1=C[C@@H](C2CCC2)[C@@H](C2CC2)CC1: 3.1

C7H5BrF2 (±1.9 kJ/mol)

FC(F)c1ccc(Br)cc1: 0.0
FC(F)c1ccccc1Br: 3.3

C7H11NO3S (±2 kJ/mol)

CC(=O)CC(=S)OCNC(C)=O: 0.0
C=CN1C[C@@H](S(C)(=O)=O)CC1=O: 43.8
CC#CCNC(=O)CS(C)(=O)=O: 156.5

C9H11ClO (±0.9 kJ/mol)

C#CCC(=C)CO/C=C/CCl: 0.0
C#CCC(=C)CO/C=C\CCl: 0.7